## Conformers, computed (gas phase, atoms numbered as in the SMILES, hydrogens last, from a machine-learned potential, ±0.004 eV)

### CCO[C@@]1([N+](=O)[O-])CC[C@@H]2OCN[C@@]2(/C(=N\O/C=C\SC)OC)C1

conformer: shape | energy above the lowest (eV)
- 1: C1-C2-O3-C4 -174°; C2-O3-C4-N5 76°; O3-C4-N5-O6 -84°; N13-C14-C15-N16 57°; C15-N16-O17-C18 164°; O3 on C4 equatorial; N5 on C4 axial; O11 on C10 equatorial; N13 on C14 equatorial; C15 on C14 axial | 0.000
- 2: C1-C2-O3-C4 -174°; C2-O3-C4-N5 76°; O3-C4-N5-O6 91°; N13-C14-C15-N16 55°; C15-N16-O17-C18 175°; O3 on C4 equatorial; N5 on C4 axial; O11 on C10 equatorial; N13 on C14 equatorial; C15 on C14 axial | 0.006
- 3: C1-C2-O3-C4 168°; C2-O3-C4-N5 -65°; O3-C4-N5-O6 -49°; N13-C14-C15-N16 66°; C15-N16-O17-C18 158°; O3 on C4 equatorial; N5 on C4 axial; O11 on C10 equatorial; N13 on C14 equatorial; C15 on C14 axial | 0.014
- 4: C1-C2-O3-C4 -152°; C2-O3-C4-N5 73°; O3-C4-N5-O6 3°; N13-C14-C15-N16 64°; C15-N16-O17-C18 159° | 0.087
- 5: C1-C2-O3-C4 165°; C2-O3-C4-N5 -65°; O3-C4-N5-O6 133°; N13-C14-C15-N16 70°; C15-N16-O17-C18 -178°; O3 on C4 equatorial; N5 on C4 axial; O11 on C10 equatorial; N13 on C14 equatorial; C15 on C14 axial | 0.133

### CCO[C@@]1([N+](=O)[O-])CC[C@@H]2OCN[C@]2(/C(=N\O/C=C/SC)OC)C1

- 1: C1-C2-O3-C4 178°; C2-O3-C4-N5 -60°; O3-C4-N5-O6 112°; N13-C14-C15-N16 172°; C15-N16-O17-C18 174°; O3 on C4 equatorial; N5 on C4 axial; O11 on C10 equatorial; N13 on C14 axial; C15 on C14 equatorial | 0.000
- 2: C1-C2-O3-C4 179°; C2-O3-C4-N5 67°; O3-C4-N5-O6 79°; N13-C14-C15-N16 172°; C15-N16-O17-C18 153° | 0.005
- 3: C1-C2-O3-C4 167°; C2-O3-C4-N5 -73°; O3-C4-N5-O6 -8°; N13-C14-C15-N16 58°; C15-N16-O17-C18 174°; O3 on C4 axial; N5 on C4 equatorial; O11 on C10 axial; N13 on C14 equatorial; C15 on C14 axial | 0.019
- 4: C1-C2-O3-C4 165°; C2-O3-C4-N5 -73°; O3-C4-N5-O6 -7°; N13-C14-C15-N16 58°; C15-N16-O17-C18 177°; O3 on C4 axial; N5 on C4 equatorial; O11 on C10 axial; N13 on C14 equatorial; C15 on C14 axial | 0.027
- 5: C1-C2-O3-C4 110°; C2-O3-C4-N5 -58°; O3-C4-N5-O6 97°; N13-C14-C15-N16 171°; C15-N16-O17-C18 -180° | 0.045